# Electron affinities of radicals (calculated, gas phase, 298.15 K, ±3 kJ/mol)

radical,anion,electron affinity (kJ/mol)
CCOC(C[O])N(C)c1scc(C(N)=O)c1C=NO,CCOC(C[O-])N(C)c1scc(C(N)=O)c1C=NO,279.1
CCOC(CO)N(C)c1scc(C([NH])=O)c1C=NO,CCOC(CO)N(C)c1scc(C([NH-])=O)c1C=NO,316.7
CCOC(CO)N(C)c1scc(C(N)=O)c1C=N[O],CCOC(CO)N(C)c1scc(C(N)=O)c1C=N[O-],234.2
O=C1[C](CO)CCC1C1CC1,O=C1[C-](CO)CCC1C1CC1,203.1
[O]CC1CCC(C2CC2)C1=O,O=C1C(C[O-])CCC1C1CC1,224.1
O=C1[C](C2CC2)CCC1CO,O=C1[C-](C2CC2)CCC1CO,190.0